# Isomers (computed, isolated molecules, 298.15 K)

## C7H8F2O3 (±0.2 kcal/mol)

isomer: enthalpy above the lowest of these (kcal/mol)
O=C(/C=C/[C@H]1CO1)OCC(F)F: 0.0
O=C(/C=C\[C@H]1CO1)OCC(F)F: 1.4

## C9H10N10O2 (±0.3 kcal/mol)

NN(C(=O)O)/C(=C\c1ncnc2c1NCN2)n1cnnn1: 0.0
NN(C(=O)O)/C(=C/c1ncnc2c1NCN2)n1cnnn1: 1.2

## C11H18N6O2S (±0.3 kcal/mol)

NN[C@H]1CN[C@@](N)(CCCOC(=O)c2cccnn2)S1: 0.0
NN[C@H]1CN[C@](N)(CCCOC(=O)c2cccnn2)S1: 3.4

## C17H29NO2 (±0.9 kcal/mol)

O/N=C/[C@H]1CCCCC[C@H]2CC[C@@]21OCC1CCCC1: 66.1
O=C(O[C@H]1CCCC[C@H]2NCCCC[C@@H]21)C1CCCC1: 0.0

## C7H10O4 (±0.2 kcal/mol)

O=C(O)[C@@H]1CCC[C@@H]1C(=O)O: 1.4
O=C(O)[C@H]1CCC[C@@H]1C(=O)O: 0.0

## C9H12NO3P (±0.6 kcal/mol)

O=[N+]([O-])c1ccc([P@H]CCCO)cc1: 53.7
CP(C)N(Oc1ccccc1)C(=O)O: 0.0

## C12H16S (±0.6 kcal/mol)

Cc1ccc(CSCC2CC2)cc1: 11.5
C=CCCSCc1ccc(C)cc1: 5.7
CCc1cccc(/C=C/CSC)c1: 1.8
CCC/C=C/c1cccc(SC)c1: 3.1
C=C(C)CSCCc1ccccc1: 4.0
C=C(C)CSCc1ccc(C)cc1: 0.9
c1ccc(CCSCC2CC2)cc1: 13.8
CC(C)C/C=C/c1cccc(S)c1: 0.0

## C16H15Cl (±0.3 kcal/mol)

Clc1ccc(/C=C/CCc2ccccc2)cc1: 0.0
Clc1ccc(/C=C\CCc2ccccc2)cc1: 0.8